Calculated positions (Å) and forces (eV/Å, ±0.009), distorted molecules. Atoms in the order of the SMILES, hydrogens last

## CN(C)[C@@H](O)CN

Energy above the relaxed shape: 0.279 eV

{"atoms": ["C", "N", "C", "C", "O", "C", "N", "H", "H", "H", "H", "H", "H", "H", "H", "H", "H", "H", "H"],
 "positions": [[0.503, 1.975, -0.594], [0.473, 0.529, -0.378], [1.688, 0.055, 0.183], [-0.661, 0.185, 0.515], [-1.847, 0.716, 0.013], [-0.815, -1.309, 0.623], [-1.175, -1.849, -0.687], [-0.442, 2.294, -0.985], [0.694, 2.489, 0.386], [1.322, 2.167, -1.279], [1.764, -0.999, 0.208], [1.915, 0.492, 1.235], [2.578, 0.446, -0.454], [-0.516, 0.65, 1.515], [-2.098, 0.089, -0.698], [0.095, -1.81, 1.082], [-1.635, -1.496, 1.313], [-1.4, -2.805, -0.656], [-0.394, -1.743, -1.352]],
 "forces": [[0.678, -0.485, 1.037], [-1.38, -0.064, 0.195], [2.847, 2.507, 0.315], [0.463, 0.538, -0.163], [-0.313, -0.345, -0.607], [0.906, -1.325, 0.66], [0.904, 1.47, -0.668], [-0.257, 0.212, -0.225], [-0.066, -0.076, -0.663], [-0.032, 0.305, -0.063], [-0.024, -1.012, 0.088], [-0.459, -0.688, -1.182], [-1.452, -0.715, 0.899], [0.064, -0.238, -0.331], [0.036, 0.414, 0.426], [-0.9, 0.674, -0.477], [-0.09, -0.018, -0.039], [-0.367, -1.204, 0.214], [-0.56, 0.048, 0.583]]}

## CN(C)[C@@H](Br)CC[S@](C)=O

Energy above the relaxed shape: 3.358 eV

{"atoms": ["C", "N", "C", "C", "Br", "C", "C", "S", "C", "O", "H", "H", "H", "H", "H", "H", "H", "H", "H", "H", "H", "H", "H", "H"],
 "positions": [[0.303, 3.006, 0.821], [0.929, 1.62, 0.653], [2.361, 1.766, 0.208], [0.281, 0.753, -0.007], [-0.068, 1.355, -2.009], [0.854, -0.661, -0.189], [-0.288, -1.666, -0.502], [-1.357, -2.149, 0.74], [-2.548, -3.141, -0.396], [-1.957, -0.958, 1.031], [-0.678, 2.82, 1.117], [0.249, 3.5, -0.249], [0.718, 3.405, 1.654], [2.835, 2.41, 0.82], [2.482, 2.296, -0.633], [2.843, 0.708, 0.3], [-0.75, 0.713, 0.231], [1.196, -0.89, 0.861], [1.635, -0.756, -0.875], [0.095, -2.694, -1.064], [-0.712, -1.245, -1.426], [-3.186, -3.536, 0.328], [-1.973, -4.009, -0.758], [-2.866, -2.365, -0.932]],
 "forces": [[-0.271, -2.935, -4.32], [4.285, 5.5, 1.817], [-1.572, -4.919, 2.714], [-2.684, -3.923, -3.109], [-0.09, 0.259, -0.969], [-1.89, -0.617, 3.535], [3.278, -2.258, -4.828], [2.725, -7.411, -1.883], [4.041, -2.16, 3.232], [-4.795, 7.432, 2.904], [-1.957, -0.343, 0.191], [0.575, -0.434, 2.404], [1.928, 1.992, 1.771], [1.553, 1.652, 3.086], [-0.159, 0.858, -4.167], [-0.613, 2.234, -0.657], [-0.827, -0.113, 0.435], [0.251, -0.038, -0.933], [1.078, 0.031, -0.978], [-0.208, 2.198, 1.821], [-1.084, 0.137, 0.602], [-1.61, -0.294, 0.875], [-0.326, 0.816, -0.681], [-1.628, 2.337, -2.861]]}

## CC(=O)Cc1cnco1

Energy above the relaxed shape: 5.555 eV

{"atoms": ["C", "C", "O", "C", "C", "C", "N", "C", "O", "H", "H", "H", "H", "H", "H", "H"],
 "positions": [[0.386, 1.78, -0.911], [0.245, 0.604, -1.81], [0.827, 0.703, -2.748], [-0.204, -0.73, -1.295], [-0.346, -0.865, 0.211], [-1.134, -0.868, 1.496], [-0.443, -1.134, 2.548], [0.819, -0.887, 2.122], [1.0, -1.001, 0.89], [-0.72, 2.011, -0.425], [0.652, 2.736, -1.34], [1.034, 1.857, 0.033], [-0.083, -1.664, -1.774], [-1.447, -0.601, -1.103], [-2.104, -0.796, 1.164], [1.675, -1.377, 2.386]],
 "forces": [[-3.87, 2.57, 4.814], [-1.422, -0.689, 9.322], [5.007, 0.042, -11.25], [-6.551, 1.145, 4.073], [4.082, -0.449, 4.574], [0.96, -0.232, -7.871], [1.978, 2.08, 2.215], [-1.783, -3.303, 2.259], [-2.068, 2.192, -6.52], [2.433, -0.452, -0.931], [-0.064, -0.311, -1.199], [-0.716, -1.456, -1.276], [0.568, -0.454, -0.895], [1.984, -0.19, -2.096], [-2.823, -0.063, 1.279], [2.285, -0.429, 3.502]]}

## OCCC/C=C\c1ccco1

Energy above the relaxed shape: 3.008 eV

{"atoms": ["O", "C", "C", "C", "C", "C", "C", "C", "C", "C", "O", "H", "H", "H", "H", "H", "H", "H", "H", "H", "H", "H", "H"],
 "positions": [[-1.266, -1.19, -1.678], [0.137, -1.855, -1.626], [0.306, -2.487, -0.252], [0.06, -1.62, 1.002], [1.387, -0.675, 1.009], [1.304, 0.704, 0.773], [0.161, 1.518, 0.51], [0.287, 2.901, 0.428], [-1.109, 3.231, 0.07], [-1.853, 2.135, -0.228], [-1.134, 1.024, 0.016], [-1.34, -0.434, -1.139], [0.285, -2.713, -2.316], [0.882, -1.067, -1.636], [1.313, -3.178, -0.156], [-0.537, -3.414, -0.058], [-0.879, -1.106, 1.041], [0.224, -2.259, 1.826], [2.32, -1.063, 1.234], [2.273, 1.227, 0.823], [0.941, 3.591, 0.681], [-1.593, 4.315, 0.02], [-2.866, 1.864, -0.415]],
 "forces": [[2.046, -3.546, -2.092], [-1.894, 0.688, 2.225], [-1.671, -4.784, 1.593], [4.63, 1.016, -1.608], [-4.802, 3.202, -0.439], [1.111, -3.733, 0.682], [0.44, 0.666, -1.335], [-7.634, -4.43, -1.43], [-1.261, 3.792, -0.701], [0.852, 0.358, 0.933], [3.658, 0.414, 1.61], [0.796, 1.177, 1.099], [-0.656, 1.361, -0.303], [0.113, 0.082, -0.9], [-2.073, 2.158, -0.302], [1.931, 2.3, -1.129], [-0.193, 0.298, -0.128], [-0.327, -0.692, 1.104], [1.499, -1.045, 0.319], [-0.75, 0.07, -0.085], [3.348, 2.467, 1.199], [1.349, -2.487, 0.033], [-0.512, 0.671, -0.344]]}